Geometry and vibrations of Cc1nnn(/C=C/c2ccon2)c1N(C)C, C10H13N5O, computed (gas phase, Å, at the energy minimum)

29
C10H13N5O
C -0.675 3.927 -0.497
C 0.078 2.655 -0.693
N 1.238 2.639 -1.414
N 1.729 1.442 -1.427
N 0.886 0.644 -0.728
C 1.207 -0.714 -0.673
C 0.461 -1.689 -0.144
C 0.904 -3.073 -0.162
C 2.073 -3.657 -0.739
C 1.945 -4.967 -0.442
O 0.818 -5.193 0.249
N 0.158 -3.982 0.425
C -0.165 1.376 -0.243
N -1.175 0.790 0.524
C -2.488 1.393 0.353
C -0.815 0.641 1.932
H -0.883 4.115 0.555
H -1.624 3.926 -1.033
H -0.069 4.744 -0.878
H 2.164 -0.896 -1.141
H -0.499 -1.485 0.301
H 2.866 -3.181 -1.284
H 2.550 -5.832 -0.649
H -2.575 2.374 0.831
H -2.705 1.495 -0.707
H -3.230 0.731 0.798
H -0.766 1.608 2.446
H 0.153 0.151 2.016
H -1.561 0.019 2.424

Frequencies (harmonic, cm-1): 35, 51, 66, 68, 118, 130, 155, 165, 202, 214, 244, 251, 284, 305, 326, 363, 388, 420, 449, 563, 604, 619, 674, 692, 709, 734, 760, 780, 864, 887, 888, 913, 944, 965, 989, 1000, 1012, 1068, 1075, 1085, 1091, 1124, 1137, 1156, 1188, 1208, 1246, 1278, 1298, 1323, 1331, 1354, 1384, 1429, 1447, 1460, 1468, 1490, 1491, 1497, 1499, 1504, 1510, 1518, 1529, 1599, 1631, 1718, 2990, 3000, 3048, 3088, 3090, 3113, 3132, 3139, 3143, 3213, 3235, 3269, 3289
Zero-point energy: 6.306 eV
Entropy at 298.15 K (vibrations below 60 cm^-1 counted as 60): 519.0 J/(mol K)
Rotational constants (GHz): 1.216, 0.264, 0.225